Distorted molecules, computed positions (Å) and forces (eV/Å, ±0.009). Atoms in the order of the SMILES, hydrogens last

**C[Si](C)(C)C=C=CCC1CCC1**

Energy above the relaxed shape: 0.60 eV

{"atoms": ["C", "Si", "C", "C", "C", "C", "C", "C", "C", "C", "C", "C", "H", "H", "H", "H", "H", "H", "H", "H", "H", "H", "H", "H", "H", "H", "H", "H", "H", "H", "H", "H"],
 "positions": [[0.7, 0.99, 2.25], [1.48, 1.92, 0.86], [0.21, 2.91, -0.06], [2.87, 3.08, 1.45], [2.28, 0.71, -0.33], [1.74, -0.55, -0.47], [1.23, -1.67, -0.56], [0.09, -2.03, -1.52], [-1.18, -2.32, -0.77], [-2.46, -2.54, -1.62], [-3.29, -1.78, -0.58], [-1.92, -1.17, -0.07], [0.12, 1.72, 2.9], [1.42, 0.49, 2.89], [0.01, 0.24, 1.88], [0.61, 3.45, -0.98], [-0.58, 2.25, -0.41], [-0.24, 3.64, 0.58], [2.45, 3.81, 2.14], [3.32, 3.58, 0.59], [3.64, 2.5, 2.0], [3.12, 0.99, -0.95], [1.59, -2.49, 0.08], [0.38, -2.89, -2.15], [-0.07, -1.18, -2.19], [-1.05, -3.17, -0.08], [-2.44, -2.01, -2.57], [-2.75, -3.61, -1.89], [-3.69, -2.47, 0.18], [-4.06, -1.13, -0.89], [-1.78, -1.09, 1.01], [-1.73, -0.26, -0.57]],
 "forces": [[-0.64, 1.1, 0.96], [1.09, 0.19, -0.4], [0.67, 0.64, -1.19], [-0.19, -0.79, 0.04], [-1.65, -2.86, -0.11], [3.7, 7.85, 0.69], [-2.28, -5.45, -0.59], [0.57, 0.36, 0.27], [-0.62, -0.8, -0.57], [-0.43, -1.52, -0.5], [1.58, -1.21, 1.57], [-1.02, -0.94, 0.34], [0.54, -0.87, -0.67], [0.18, -0.04, 0.04], [-0.29, -0.19, -0.1], [-0.34, -0.71, 1.14], [-0.39, -0.32, -0.21], [-0.26, 0.47, 0.34], [0.08, 0.25, 0.02], [-0.03, -0.06, 0.32], [-0.31, 0.35, -0.37], [0.1, -0.09, -0.07], [-0.17, 0.32, -0.21], [-0.11, 0.24, 0.3], [0.0, -0.12, 0.0], [0.03, 0.22, -0.12], [0.28, 0.22, -0.1], [0.33, 1.26, 0.51], [0.11, 0.32, -0.38], [-0.83, 0.86, -0.51], [-0.02, 0.22, -0.09], [0.32, 1.1, -0.3]]}

**N#Cc1ccc([C@H]2CC[C@H](OC(F)(F)F)C2)cc1**

Energy above the relaxed shape: 5.04 eV

{"atoms": ["N", "C", "C", "C", "C", "C", "C", "C", "C", "C", "O", "C", "F", "F", "F", "C", "C", "C", "H", "H", "H", "H", "H", "H", "H", "H", "H", "H", "H", "H"],
 "positions": [[6.41, -1.6, 0.34], [5.33, -1.56, 0.38], [3.92, -1.2, 0.27], [3.4, -0.04, 0.95], [2.06, 0.24, 0.88], [1.08, -0.53, 0.15], [-0.38, -0.2, -0.11], [-1.1, -0.27, 1.29], [-2.31, 0.51, 1.04], [-2.09, 1.18, -0.2], [-2.73, 0.45, -1.29], [-3.87, 0.96, -1.57], [-4.91, 0.94, -0.68], [-4.56, 0.38, -2.67], [-3.93, 2.24, -2.22], [-0.61, 1.28, -0.35], [1.57, -1.57, -0.66], [3.08, -1.91, -0.54], [3.95, 0.6, 1.61], [1.67, 1.1, 1.45], [-0.87, -0.89, -0.73], [-0.46, 0.08, 2.18], [-1.19, -1.24, 1.6], [-2.49, 1.25, 1.83], [-3.31, 0.04, 1.07], [-2.59, 2.29, -0.14], [-0.21, 2.02, 0.07], [-0.41, 1.35, -1.57], [1.04, -2.36, -1.06], [3.47, -2.84, -1.06]],
 "forces": [[10.12, -0.85, -0.07], [-10.58, 1.47, -0.09], [-0.05, 0.68, 0.26], [-0.61, -0.96, -0.21], [-2.08, 0.1, -0.23], [1.35, -1.28, -2.88], [3.49, 1.65, 6.16], [2.69, 0.07, 0.68], [-3.55, -0.08, 3.34], [-2.13, 6.26, -0.79], [0.31, 0.25, -0.03], [-6.21, 1.68, -5.53], [2.25, 0.37, 0.56], [2.05, -1.83, 1.49], [1.72, -0.41, 2.83], [-3.84, -7.08, -10.27], [5.63, 1.06, 3.21], [-2.86, -1.0, -0.8], [0.76, -0.05, 0.02], [0.38, -0.3, -0.23], [-0.38, -0.52, -1.4], [-0.66, 0.35, -1.64], [-0.95, -2.74, 0.39], [0.4, 0.25, -0.06], [0.89, -0.44, -0.25], [0.99, -2.61, -0.58], [3.49, 5.14, 3.99], [-0.33, 0.58, 2.89], [-1.65, -1.1, -1.37], [-0.63, 1.33, 0.6]]}

**CN(C)/C=C\N(C)C**

Energy above the relaxed shape: 4.82 eV

{"atoms": ["C", "N", "C", "C", "C", "N", "C", "C", "H", "H", "H", "H", "H", "H", "H", "H", "H", "H", "H", "H", "H", "H"],
 "positions": [[0.61, -0.89, 1.73], [0.59, 0.58, 1.49], [1.35, 1.27, 2.26], [1.09, 0.87, -0.01], [0.37, 0.31, -1.02], [-0.55, -0.64, -1.29], [-1.01, -0.96, -2.7], [-1.85, -0.12, -0.61], [-0.05, -1.12, 2.73], [1.6, -1.33, 1.54], [0.03, -1.38, 0.83], [1.11, 2.33, 2.08], [0.85, 1.1, 3.36], [2.48, 0.94, 2.47], [1.86, 1.55, -0.15], [0.9, 0.73, -2.05], [-1.41, -0.12, -3.33], [-1.8, -1.72, -2.58], [0.21, -1.34, -3.09], [-2.59, -0.9, -0.31], [-2.37, 0.86, -1.05], [-1.57, 0.14, 0.5]],
 "forces": [[-3.17, -0.56, -1.15], [-1.97, -4.57, -8.27], [2.99, 3.22, 8.84], [-4.76, -3.51, 3.05], [5.05, 3.07, -4.87], [-5.96, 0.6, 1.33], [5.0, -0.42, 0.02], [0.0, 0.92, 3.09], [2.33, 0.38, -2.31], [0.1, 0.12, 1.22], [0.68, 0.9, 1.92], [1.21, 0.02, 0.16], [1.41, 0.62, -1.72], [-1.78, 0.93, -0.93], [1.08, 1.09, -0.18], [-1.23, -1.09, 2.21], [0.62, -0.34, 0.73], [0.86, -0.01, -0.3], [-4.21, 0.67, 0.12], [0.41, 0.17, -1.4], [1.41, -2.35, 0.46], [-0.07, 0.17, -2.04]]}